Calculated positions (Å) and forces (eV/Å, ±0.009), a distorted molecule. Atoms in the order of the SMILES, hydrogens last

ClC/C(=C\C1CCC1)C1CC1

Energy above the relaxed shape: 0.683 eV

{"atoms": ["Cl", "C", "C", "C", "C", "C", "C", "C", "C", "C", "C", "H", "H", "H", "H", "H", "H", "H", "H", "H", "H", "H", "H", "H", "H", "H"],
 "positions": [[1.422, 2.181, 2.367], [0.253, 2.015, 0.963], [0.693, 1.011, 0.029], [0.184, -0.292, -0.015], [-0.941, -0.845, 0.799], [-0.686, -2.171, 1.527], [-2.177, -2.523, 1.235], [-2.17, -1.464, 0.066], [1.801, 1.381, -0.819], [1.521, 2.174, -2.094], [2.094, 0.769, -2.195], [0.21, 3.022, 0.429], [-0.774, 1.783, 1.423], [0.593, -0.946, -0.721], [-1.293, -0.092, 1.499], [-0.007, -2.802, 0.931], [-0.392, -2.155, 2.555], [-2.365, -3.575, 0.923], [-2.807, -2.225, 1.975], [-1.838, -1.916, -0.877], [-3.069, -0.885, -0.126], [2.699, 1.712, -0.302], [2.248, 3.015, -2.357], [0.477, 2.351, -2.333], [1.364, 0.018, -2.514], [3.069, 0.647, -2.505]],
 "forces": [[-0.388, 0.045, -0.478], [-2.071, 1.844, 1.012], [-0.894, -4.316, -0.306], [-0.306, 3.259, 1.135], [0.326, 1.043, -0.354], [-0.897, -0.382, -0.955], [1.784, -1.533, -3.123], [0.786, -0.926, 0.498], [1.684, 0.719, -1.83], [1.539, 0.948, -0.094], [-3.336, 0.388, 1.217], [0.094, -1.174, 1.0], [1.696, 0.484, -0.651], [0.661, -0.896, -0.977], [-0.065, -0.042, 0.194], [-0.245, 0.166, 0.311], [0.342, 0.123, 0.505], [-0.086, 0.726, 0.397], [-1.71, 0.686, 2.179], [-0.111, -0.004, 0.2], [0.099, 0.201, 0.185], [-0.177, -0.006, 0.075], [-1.296, -1.197, 0.459], [0.254, -0.125, -0.118], [0.534, 0.2, -0.006], [1.783, -0.23, -0.473]]}